Relaxed molecules: calculated positions (Å); atoms in no particular order

atom,x (Å),y (Å),z (Å)
C1,-1.370,0.571,1.240
H2,0.488,2.777,-0.482
N3,0.170,1.890,-0.121
N4,0.120,-2.505,-2.782
O5,-1.437,2.948,1.057
H6,-2.416,0.448,0.964
C7,-0.625,-0.650,0.772
C8,1.181,-1.615,-0.553
O9,1.813,0.897,-1.319
H10,2.215,-1.338,-0.731
C11,-0.909,1.912,0.740
C12,0.883,0.793,-0.560
H13,1.115,-2.387,0.207
C14,0.593,-2.119,-1.801
H15,-1.342,0.583,2.329
N16,0.467,-0.443,-0.066
O17,-0.946,-1.763,1.106

Bonds of each atom but hydrogen, with their lengths:
C1: H6 1.089, C7 1.505, C11 1.504, H15 1.089
N3: H2 1.009, C11 1.381, C12 1.380
N4: C14 1.155
O5: C11 1.205
C7: C1 1.505, N16 1.392, O17 1.206
C8: H10 1.085, H13 1.085, C14 1.469, N16 1.456
O9: C12 1.205
C11: C1 1.504, N3 1.381, O5 1.205
C12: N3 1.380, O9 1.205, N16 1.395
C14: N4 1.155, C8 1.469
N16: C7 1.392, C8 1.456, C12 1.395
O17: C7 1.206

Double bonds: O5=C11, C7=O17, O9=C12
Triple bond: N4#C14

SMILES: N#CCN1C(=O)CC(=O)NC1=O

Atoms in the order of the SMILES: N4, C14, C8, N16, C7, O17, C1, C11, O5, N3, C12, O9

atom,x (Å),y (Å),z (Å)
O1,1.685,-1.127,-2.119
H2,-0.274,1.372,-1.559
H3,3.452,1.661,0.203
C4,-0.915,-0.613,0.243
N5,2.878,1.376,-0.569
H6,-1.726,-0.182,2.892
H7,-3.071,0.175,1.826
H8,-3.115,-1.300,2.828
C9,0.808,-0.515,-1.538
C10,-1.803,-1.406,1.150
C11,0.741,0.997,-1.631
H12,3.231,0.696,-1.219
H13,-0.174,-2.305,-0.759
C14,-2.480,-0.638,2.250
C15,-0.156,-1.226,-0.673
C16,1.547,1.620,-0.497
H17,-0.879,0.462,0.380
H18,1.178,1.279,-2.588
O19,-1.950,-2.600,0.996
O20,1.028,2.274,0.385

Bonds of each atom but hydrogen, with their lengths:
O1: C9 1.217
C4: C10 1.497, C15 1.338, H17 1.084
N5: H3 1.003, H12 1.005, C16 1.355
C9: O1 1.217, C11 1.516, C15 1.478
C10: C4 1.497, C14 1.503, O19 1.213
C11: H2 1.084, C9 1.516, C16 1.524, H18 1.089
C14: H6 1.090, H7 1.091, H8 1.084, C10 1.503
C15: C4 1.338, C9 1.478, H13 1.083
C16: N5 1.355, C11 1.524, O20 1.214
O19: C10 1.213
O20: C16 1.214

Double bonds: O1=C9, C4=C15, C10=O19, C16=O20

SMILES: CC(=O)/C=C/C(=O)CC(N)=O

Atoms in the order of the SMILES: C14, C10, O19, C4, C15, C9, O1, C11, C16, N5, O20

atom,x (Å),y (Å),z (Å)
C1,-0.793,0.303,0.968
H2,-0.859,-0.221,1.934
C3,0.221,-0.216,-0.034
H4,-0.746,-2.935,-0.255
H5,0.870,-0.934,0.478
C6,-1.319,-2.115,-0.676
C7,-0.539,-0.934,-1.162
C8,1.061,0.933,-0.585
H9,1.588,0.606,-1.483
H10,-1.209,-0.215,-1.638
C11,2.074,1.446,0.424
H12,0.751,2.503,1.581
O13,-1.542,1.219,0.713
H14,-3.165,-3.076,-0.338
H15,2.814,0.667,0.618
H16,0.191,-1.253,-1.910
H17,2.091,2.042,2.386
N18,1.415,1.746,1.695
H19,-3.249,-1.400,-1.115
C20,-2.648,-2.204,-0.712
H21,2.608,2.300,-0.005
H22,0.383,1.737,-0.884

Bonds of each atom but hydrogen, with their lengths:
C1: H2 1.101, C3 1.517, O13 1.210
C3: C1 1.517, H5 1.095, C7 1.538, C8 1.526
C6: H4 1.085, C7 1.496, C20 1.332
C7: C3 1.538, C6 1.496, H10 1.092, H16 1.093
C8: C3 1.526, H9 1.091, C11 1.519, H22 1.093
C11: C8 1.519, H15 1.092, N18 1.463, H21 1.095
O13: C1 1.210
N18: C11 1.463, H12 1.013, H17 1.011
C20: C6 1.332, H14 1.081, H19 1.082

Double bonds: C1=O13, C6=C20

SMILES: C=CC[C@H](C=O)CCN

Atoms in the order of the SMILES: C20, C6, C7, C3, C1, O13, C8, C11, N18

atom,x (Å),y (Å),z (Å)
C1,-1.486,-1.127,0.930
C2,-0.187,-1.359,0.481
C3,-2.581,-1.469,0.143
H4,-1.640,-0.677,1.903
C5,-2.387,-2.046,-1.107
H6,-3.236,-2.313,-1.719
N7,0.808,3.415,-0.921
C8,-0.003,-1.937,-0.773
C9,1.475,0.449,1.068
C10,0.944,1.310,0.196
H11,-3.582,-1.286,0.508
C12,1.519,2.659,0.061
H13,1.002,-2.118,-1.133
C14,-1.094,-2.279,-1.564
N15,1.283,4.564,-1.052
C16,0.994,-0.949,1.316
H17,0.750,-1.037,2.378
O18,2.459,3.099,0.680
H19,2.326,0.784,1.652
N20,1.644,5.611,-1.236
H21,-0.936,-2.729,-2.534
H22,0.097,1.062,-0.426
H23,1.830,-1.631,1.146

Bonds of each atom but hydrogen, with their lengths:
C1: C2 1.394, C3 1.391, H4 1.083
C2: C1 1.394, C8 1.393, C16 1.503
C3: C1 1.391, C5 1.390, H11 1.081
C5: C3 1.390, H6 1.080, C14 1.391
N7: C12 1.429, N15 1.250
C8: C2 1.393, H13 1.083, C14 1.390
C9: C10 1.336, C16 1.499, H19 1.085
C10: C9 1.336, C12 1.473, H22 1.080
C12: N7 1.429, C10 1.473, O18 1.208
C14: C5 1.391, C8 1.390, H21 1.081
N15: N7 1.250, N20 1.123
C16: C2 1.503, C9 1.499, H17 1.093, H23 1.092
O18: C12 1.208
N20: N15 1.123

Double bonds: N7=N15, C9=C10, C12=O18, N15=N20
Aromatic bonds: C1:C2, C1:C3, C2:C8, C3:C5, C5:C14, C8:C14

SMILES: [N-]=[N+]=NC(=O)/C=C/Cc1ccccc1

Atoms in the order of the SMILES: N20, N15, N7, C12, O18, C10, C9, C16, C2, C1, C3, C5, C14, C8

atom,x (Å),y (Å),z (Å)
O1,-1.005,-1.154,-0.068
H2,-1.654,-3.023,-0.450
H3,-0.624,-2.331,-1.734
H4,0.847,-0.456,1.775
C5,0.982,0.460,1.219
H6,2.380,1.994,0.703
C7,-1.425,-2.136,-1.027
O8,0.090,2.235,-0.148
O9,-0.690,0.287,-1.764
F10,3.197,0.569,1.893
H11,-0.066,2.105,-1.091
H12,-2.302,-1.785,-1.562
H13,-1.033,1.133,1.165
C14,-0.655,0.017,-0.590
C15,-0.197,1.010,0.468
C16,2.154,1.073,1.214

Bonds of each atom but hydrogen, with their lengths:
O1: C7 1.435, C14 1.329
C5: H4 1.080, C15 1.502, C16 1.323
C7: O1 1.435, H2 1.083, H3 1.086, H12 1.086
O8: H11 0.965, C15 1.401
O9: C14 1.205
F10: C16 1.343
C14: O1 1.329, O9 1.205, C15 1.522
C15: C5 1.502, O8 1.401, H13 1.095, C14 1.522
C16: C5 1.323, H6 1.077, F10 1.343

Double bonds: C5=C16, O9=C14

SMILES: COC(=O)[C@H](O)/C=C/F

Atoms in the order of the SMILES: C7, O1, C14, O9, C15, O8, C5, C16, F10

atom,x (Å),y (Å),z (Å)
H1,2.075,-0.256,-1.541
O2,1.110,4.249,0.276
H3,-3.144,-4.604,-0.930
H4,2.024,1.481,0.015
C5,-0.887,-2.852,-2.514
H6,0.185,4.721,2.071
C7,-0.402,-1.926,0.052
H8,-1.802,-3.415,0.694
C9,0.132,1.993,1.927
H10,-1.064,-3.219,-3.517
C11,0.022,-1.830,-2.299
H12,1.355,2.968,3.371
C13,1.286,2.876,2.285
C14,-1.574,-3.425,-1.441
H15,-0.190,-1.606,1.062
H16,1.939,4.913,1.982
H17,0.440,3.617,-0.003
H18,2.229,2.462,1.930
C19,1.198,0.783,0.032
C20,1.238,-0.237,-0.852
C21,0.269,-1.324,-1.018
C22,0.103,1.076,0.942
H23,-0.818,0.528,0.791
H24,0.546,-1.402,-3.145
H25,-0.779,2.147,2.496
C26,-1.308,-2.956,-0.153
C27,1.108,4.271,1.691
H28,-2.847,-4.536,-2.564
N29,-2.443,-4.498,-1.644

Bonds of each atom but hydrogen, with their lengths:
O2: H17 0.962, C27 1.415
C5: H10 1.083, C11 1.385, C14 1.397
C7: H15 1.080, C21 1.399, C26 1.387
C9: C13 1.497, C22 1.346, H25 1.085
C11: C5 1.385, C21 1.399, H24 1.083
C13: C9 1.497, H12 1.092, H18 1.089, C27 1.527
C14: C5 1.397, C26 1.396, N29 1.396
C19: H4 1.082, C20 1.350, C22 1.454
C20: H1 1.084, C19 1.350, C21 1.466
C21: C7 1.399, C11 1.399, C20 1.466
C22: C9 1.346, C19 1.454, H23 1.082
C26: C7 1.387, H8 1.083, C14 1.396
C27: O2 1.415, H6 1.095, C13 1.527, H16 1.090
N29: H3 1.006, C14 1.396, H28 1.006

Double bonds: C9=C22, C19=C20
Aromatic bonds: C5:C11, C5:C14, C7:C21, C7:C26, C11:C21, C14:C26

SMILES: Nc1ccc(/C=C\C=C/CCO)cc1

Atoms in the order of the SMILES: N29, C14, C26, C7, C21, C20, C19, C22, C9, C13, C27, O2, C11, C5